Reaction enthalpies from bond strengths (computed, isolated molecules, 298.15 K, bond dissociation enthalpies in kJ/mol, ±1.9 kJ/mol):

C=Cc1csc(C)n1 + S → CS + C=Cc1cscn1: ΔH 40.3 kJ/mol
  broken: C-C in C=Cc1csc(C)n1 436.1, S-H in S 380.5
  formed: C-S in CS 311.1, C-H in C=Cc1cscn1 465.2

C#CCC1CN1 + O → OCC1CN1 + C#C: ΔH 60.1 kJ/mol
  broken: C-C in C#CCC1CN1 510.7, O-H in O 496.4
  formed: C-O in OCC1CN1 389.8, C-H in C#C 557.2